# Proton affinities, calculated (gas phase, 298.15 K, from a machine-learned potential, ±1.9 kJ/mol)

## CC(=O)NN1CCN=N1

{"ion_formed": "CC(=[OH+])NN1CCN=N1", "atom": "O", "proton_affinity_kj_per_mol": 888.6}

## N=CCC(N)=O

{"ion_formed": "NC(=O)CC=[NH2+]", "atom": "N", "proton_affinity_kj_per_mol": 936.5}
{"ion_formed": "N=CCC(N)=[OH+]", "atom": "O", "proton_affinity_kj_per_mol": 891.0}

## COC1CCC(C)CC1

{"ion_formed": "C[OH+]C1CCC(C)CC1", "atom": "O", "proton_affinity_kj_per_mol": 839.9}

## OC1CNC1Cl

{"ion_formed": "OC1C[NH2+]C1Cl", "atom": "N", "proton_affinity_kj_per_mol": 885.7}
{"ion_formed": "[OH2+]C1CNC1Cl", "atom": "O", "proton_affinity_kj_per_mol": 770.6}

## CCC(Br)CC(=O)O

{"ion_formed": "CCC(Br)CC(O)=[OH+]", "atom": "O", "proton_affinity_kj_per_mol": 819.6}

## NCNC(=O)OCN

{"ion_formed": "NCOC(=O)NC[NH3+]", "atom": "N", "proton_affinity_kj_per_mol": 929.6}
{"ion_formed": "NCNC(=[OH+])OCN", "atom": "O", "proton_affinity_kj_per_mol": 926.1}
{"ion_formed": "NCNC(=O)OC[NH3+]", "atom": "N", "proton_affinity_kj_per_mol": 911.3}